# Enthalpies of homolysis, computed (gas phase, 298.15 K, ±1.8 kJ/mol)

## CC(CF)CCl

bond: radicals formed; enthalpy of homolysis (kJ/mol)
C-F: [CH2]C(C)CCl + [F]; 474
C-H: [CH2]C(CF)CCl + [H]; 428
C-H: CC([CH]F)CCl + [H]; 419
C-H: CC([CH]Cl)CF + [H]; 411
C-H: C[C](CF)CCl + [H]; 405
C-C: C[CH]CCl + [CH2]F; 375
C-C: [CH3] + FC[CH]CCl; 374
C-C: C[CH]CF + [CH2]Cl; 369
C-Cl: [CH2]C(C)CF + [Cl]; 357

## CC(CF)CF

C-F: [CH2]C(C)CF + [F]; 474
C-H: [CH2]C(CF)CF + [H]; 428
C-H: CC([CH]F)CF + [H]; 420
C-H: C[C](CF)CF + [H]; 414
C-C: [CH3] + FC[CH]CF; 382
C-C: C[CH]CF + [CH2]F; 382